## Bond dissociation enthalpy by substituent (calculated, isolated molecules, 298.15 K, from a machine-learned potential, ±0.6 kcal/mol)

{"substituent": "2-furyl", "molecule": "O=C(Cc1ccco1)CC(F)(F)F", "product": "O=[C]CC(F)(F)F + [CH2]c1ccco1", "bond_dissociation_enthalpy_kcal_per_mol": 69.0}
{"substituent": "methylthio", "molecule": "CSCC(=O)CC(F)(F)F", "product": "[CH2]SC + O=[C]CC(F)(F)F", "bond_dissociation_enthalpy_kcal_per_mol": 77.4}
{"substituent": "nitro", "molecule": "O=C(C[N+](=O)[O-])CC(F)(F)F", "product": "O=[C]CC(F)(F)F + [CH2][N+](=O)[O-]", "bond_dissociation_enthalpy_kcal_per_mol": 79.5}
{"substituent": "chloro", "molecule": "O=C(CCl)CC(F)(F)F", "product": "O=[C]CC(F)(F)F + [CH2]Cl", "bond_dissociation_enthalpy_kcal_per_mol": 79.7}
{"substituent": "hydroxy", "molecule": "O=C(CO)CC(F)(F)F", "product": "O=[C]CC(F)(F)F + [CH2]O", "bond_dissociation_enthalpy_kcal_per_mol": 82.4}
{"substituent": "H", "molecule": "CC(=O)CC(F)(F)F", "product": "[CH3] + O=[C]CC(F)(F)F", "bond_dissociation_enthalpy_kcal_per_mol": 85.4}
{"substituent": "sulfooxy", "molecule": "O=C(COS(=O)(=O)O)CC(F)(F)F", "product": "O=[C]CC(F)(F)F + [CH2]OS(=O)(=O)O", "bond_dissociation_enthalpy_kcal_per_mol": 86.2}
{"substituent": "aminomethyl", "molecule": "NCCC(=O)CC(F)(F)F", "product": "[CH2]CN + O=[C]CC(F)(F)F", "bond_dissociation_enthalpy_kcal_per_mol": 86.5}

{"substituent": "aminomethyl", "molecule": "COc1ccc(CN)s1", "product": "COc1c[c]c(CN)s1 + [H]", "bond_dissociation_enthalpy_kcal_per_mol": 114.7}
{"substituent": "methyl", "molecule": "COc1ccc(C)s1", "product": "COc1c[c]c(C)s1 + [H]", "bond_dissociation_enthalpy_kcal_per_mol": 114.8}
{"substituent": "cyclopropyl", "molecule": "COc1ccc(C2CC2)s1", "product": "COc1c[c]c(C2CC2)s1 + [H]", "bond_dissociation_enthalpy_kcal_per_mol": 114.9}
{"substituent": "acetoxy", "molecule": "COc1ccc(OC(C)=O)s1", "product": "COc1c[c]c(OC(C)=O)s1 + [H]", "bond_dissociation_enthalpy_kcal_per_mol": 115.8}
{"substituent": "cyano", "molecule": "COc1ccc(C#N)s1", "product": "COc1c[c]c(C#N)s1 + [H]", "bond_dissociation_enthalpy_kcal_per_mol": 116.6}
{"substituent": "chloro", "molecule": "COc1ccc(Cl)s1", "product": "COc1c[c]c(Cl)s1 + [H]", "bond_dissociation_enthalpy_kcal_per_mol": 116.6}
{"substituent": "methylsulfonyl", "molecule": "COc1ccc(S(C)(=O)=O)s1", "product": "COc1c[c]c(S(C)(=O)=O)s1 + [H]", "bond_dissociation_enthalpy_kcal_per_mol": 116.9}
{"substituent": "nitro", "molecule": "COc1ccc([N+](=O)[O-])s1", "product": "COc1c[c]c([N+](=O)[O-])s1 + [H]", "bond_dissociation_enthalpy_kcal_per_mol": 118.0}

{"substituent": "vinyl", "molecule": "C=CCOC(=O)c1cccc(C2CC2)c1", "product": "C=C[CH]OC(=O)c1cccc(C2CC2)c1 + [H]", "bond_dissociation_enthalpy_kcal_per_mol": 83.2}
{"substituent": "methylthio", "molecule": "CSCOC(=O)c1cccc(C2CC2)c1", "product": "CS[CH]OC(=O)c1cccc(C2CC2)c1 + [H]", "bond_dissociation_enthalpy_kcal_per_mol": 93.8}
{"substituent": "cyclopropyl", "molecule": "O=C(OCC1CC1)c1cccc(C2CC2)c1", "product": "O=C(O[CH]C1CC1)c1cccc(C2CC2)c1 + [H]", "bond_dissociation_enthalpy_kcal_per_mol": 94.6}
{"substituent": "methyl", "molecule": "CCOC(=O)c1cccc(C2CC2)c1", "product": "C[CH]OC(=O)c1cccc(C2CC2)c1 + [H]", "bond_dissociation_enthalpy_kcal_per_mol": 97.3}
{"substituent": "bromo", "molecule": "O=C(OCBr)c1cccc(C2CC2)c1", "product": "O=C(O[CH]Br)c1cccc(C2CC2)c1 + [H]", "bond_dissociation_enthalpy_kcal_per_mol": 98.0}
{"substituent": "nitro", "molecule": "O=C(OC[N+](=O)[O-])c1cccc(C2CC2)c1", "product": "O=C(O[CH][N+](=O)[O-])c1cccc(C2CC2)c1 + [H]", "bond_dissociation_enthalpy_kcal_per_mol": 99.7}
{"substituent": "fluoro", "molecule": "O=C(OCF)c1cccc(C2CC2)c1", "product": "O=C(O[CH]F)c1cccc(C2CC2)c1 + [H]", "bond_dissociation_enthalpy_kcal_per_mol": 100.1}
{"substituent": "acetoxy", "molecule": "CC(=O)OCOC(=O)c1cccc(C2CC2)c1", "product": "CC(=O)O[CH]OC(=O)c1cccc(C2CC2)c1 + [H]", "bond_dissociation_enthalpy_kcal_per_mol": 100.4}